## Calculated bond dissociation enthalpies of C=CC1CCC(=O)C(CN)C1 (isolated molecules, 298.15 K, ±0.02 eV)

bond: radicals formed; bond dissociation enthalpy (eV)
- C-C: [CH]=C + NCC1C[CH]CCC1=O; 4.335
- C-C: C=CC1C[CH]C(=O)CC1 + [CH2]N; 3.265
- C-N: [CH2]C1CC(C=C)CCC1=O + [NH2]; 3.836
- C-H: [CH]=CC1CCC(=O)C(CN)C1 + [H]; 4.826
- C-H: C=[C]C1CCC(=O)C(CN)C1 + [H]; 4.693
- C-H: C=C[C]1CCC(=O)C(CN)C1 + [H]; 3.645
- C-H: C=CC1[CH]CC(=O)C(CN)C1 + [H]; 4.299
- C-H: C=CC1C[CH]C(=O)C(CN)C1 + [H]; 4.004
- C-H: C=CC1CCC(=O)[C](CN)C1 + [H]; 3.904
- C-H: C=CC1CCC(=O)C([CH]N)C1 + [H]; 4.030
- N-H: C=CC1CCC(=O)C(C[NH])C1 + [H]; 4.354
- C-H: C=CC1[CH]C(CN)C(=O)CC1 + [H]; 4.307